Proton affinities (calculated, gas phase, 298.15 K, machine-learned potential, ±0.02 eV)

**OCCn1ccnn1**

ion formed,atom,proton affinity (eV)
OCCn1cc[nH+]n1,N,9.649
OCCn1ccn[nH+]1,N,9.303

**CC=NCCl**

ion formed,atom,proton affinity (eV)
CC=[NH+]CCl,N,9.326

**COc1ncsc1C**

ion formed,atom,proton affinity (eV)
COc1[nH+]csc1C,N,9.448
C[OH+]c1ncsc1C,O,8.097

**CSC=CO**

ion formed,atom,proton affinity (eV)
C[SH+]C=CO,S,8.666

**CCCC(Br)S(C)=O**

ion formed,atom,proton affinity (eV)
CCCC(Br)S(C)=[OH+],O,9.111

**ClC12CCC1COC2**

ion formed,atom,proton affinity (eV)
ClC12CCC1C[OH+]C2,O,8.313

**CCC(C)CCCO**

ion formed,atom,proton affinity (eV)
CCC(C)CCC[OH2+],O,8.293